# Computed geometry and vibrations (gas phase, Å, at the energy minimum)

## C[S@@](=O)CC(=O)C[C@@H](O)Oc1ccccc1, C11H14O4S

30
C[S@@](=O)CC(=O)C[C@@H](O)Oc1ccccc1
C -4.441 -2.011 0.858
S -4.170 -1.733 -0.893
O -4.350 -0.282 -1.131
C -2.371 -2.070 -0.919
C -1.620 -1.104 -0.040
O -1.351 -1.415 1.105
C -1.328 0.261 -0.608
C -0.153 0.956 0.058
O -0.311 1.110 1.429
O 0.977 0.169 -0.280
C 2.217 0.726 -0.112
C 2.458 1.901 0.594
C 3.764 2.381 0.681
C 4.818 1.702 0.088
C 4.564 0.520 -0.604
C 3.270 0.033 -0.707
H -3.836 -1.325 1.446
H -4.198 -3.044 1.101
H -5.499 -1.824 1.023
H -2.091 -1.979 -1.966
H -2.231 -3.091 -0.568
H -1.155 0.190 -1.680
H -2.245 0.842 -0.477
H -0.022 1.958 -0.353
H -0.557 0.240 1.772
H 1.656 2.417 1.097
H 3.949 3.293 1.232
H 5.826 2.082 0.168
H 5.375 -0.022 -1.070
H 3.053 -0.878 -1.246

Harmonic vibrations (cm^-1): 12, 22, 45, 53, 78, 94, 138, 163, 200, 228, 250, 260, 308, 316, 344, 380, 412, 420, 487, 504, 519, 577, 603, 622, 645, 663, 697, 704, 757, 766, 798, 838, 847, 894, 908, 931, 956, 968, 980, 993, 997, 1017, 1047, 1066, 1076, 1103, 1124, 1140, 1170, 1194, 1197, 1224, 1249, 1268, 1322, 1332, 1344, 1360, 1390, 1414, 1446, 1448, 1453, 1470, 1485, 1495, 1533, 1638, 1651, 1741, 3049, 3051, 3067, 3077, 3115, 3150, 3158, 3165, 3183, 3190, 3203, 3211, 3229, 3716
Zero-point energy: 149.2 kcal/mol
Entropy at 298.15 K (vibrations below 60 cm^-1 counted as 60): 535.3 J/(mol K)
Rotational constants (GHz): 1.552, 0.180, 0.175

## CS[C@@H](O)CC(=O)CC(=O)O, C6H10O4S

21
CS[C@@H](O)CC(=O)CC(=O)O
C 1.018 0.153 3.879
S -0.270 0.619 2.710
C 0.314 -0.316 1.291
O 0.281 -1.694 1.598
C -0.575 0.019 0.106
C -0.147 -0.693 -1.151
O 0.720 -1.541 -1.166
C -0.865 -0.317 -2.431
C -0.380 1.011 -2.954
O 0.407 1.733 -2.401
O -0.943 1.301 -4.139
H 1.029 -0.925 4.004
H 1.989 0.505 3.538
H 0.776 0.630 4.825
H 1.341 -0.004 1.076
H 0.694 -2.135 0.846
H -0.572 1.093 -0.091
H -1.606 -0.274 0.326
H -1.941 -0.242 -2.270
H -0.684 -1.080 -3.186
H -0.586 2.157 -4.411

Harmonic vibrations (cm^-1): 31, 33, 49, 77, 105, 137, 152, 168, 236, 259, 307, 399, 412, 454, 511, 520, 536, 615, 655, 660, 741, 796, 858, 875, 918, 958, 982, 986, 1045, 1117, 1135, 1163, 1209, 1235, 1244, 1298, 1342, 1352, 1395, 1406, 1408, 1440, 1455, 1474, 1495, 1768, 1816, 3022, 3037, 3051, 3067, 3095, 3133, 3142, 3160, 3758, 3767
Zero-point energy: 102.2 kcal/mol
Entropy at 298.15 K (vibrations below 60 cm^-1 counted as 60): 475.6 J/(mol K)
Rotational constants (GHz): 2.100, 0.411, 0.370

## CS[C@@H](O)CC(=O)CCN, C6H13NO2S

23
CS[C@@H](O)CC(=O)CCN
C 1.915 2.004 2.830
S 1.199 0.561 2.028
C -0.339 1.335 1.420
O -0.115 2.453 0.612
C -1.148 0.250 0.714
C -0.469 -0.271 -0.537
O 0.087 0.488 -1.310
C -0.531 -1.754 -0.784
C 0.004 -2.161 -2.142
N -0.848 -1.613 -3.195
H 2.002 2.816 2.114
H 1.309 2.315 3.678
H 2.903 1.718 3.181
H -0.886 1.692 2.292
H 0.174 2.113 -0.247
H -1.362 -0.568 1.400
H -2.101 0.683 0.398
H -1.570 -2.073 -0.669
H 0.034 -2.228 0.026
H -0.022 -3.248 -2.214
H 1.049 -1.849 -2.221
H -0.625 -2.041 -4.083
H -0.659 -0.624 -3.292

Harmonic vibrations (cm^-1): 7, 52, 66, 101, 133, 141, 185, 195, 266, 294, 313, 335, 400, 434, 469, 554, 614, 644, 715, 748, 804, 865, 883, 909, 942, 981, 990, 1011, 1057, 1071, 1116, 1128, 1196, 1206, 1252, 1274, 1290, 1353, 1354, 1372, 1412, 1430, 1442, 1457, 1474, 1477, 1494, 1508, 1659, 1750, 3014, 3026, 3045, 3051, 3073, 3079, 3092, 3110, 3142, 3160, 3513, 3597, 3690
Zero-point energy: 122.1 kcal/mol
Entropy at 298.15 K (vibrations below 60 cm^-1 counted as 60): 461.5 J/(mol K)
Rotational constants (GHz): 2.469, 0.538, 0.504